Calculated isomers (gas phase, 298.15 K, ±0.3 kcal/mol):

**C9H17NO3**

isomer                                relative enthalpy (kcal/mol)
O=[N+]([O-])[C@@H]1CCCC[C@@H](CCO)C1  0.0
O=[N+]([O-])[C@@H]1CCCC[C@H](CCO)C1   1.0

**C13H13NO4**

isomer                                          relative enthalpy (kcal/mol)
O=C(/C=C\[C@@H](O)c1ccc([N+](=O)[O-])cc1)C1CC1  0.0
O=C(/C=C/[C@@H](O)c1ccc([N+](=O)[O-])cc1)C1CC1  1.2

**C12H11ClO4**

isomer                                    relative enthalpy (kcal/mol)
O=C(O)C[C@@H]1C(=O)OC[C@@H]1c1ccc(Cl)cc1  0.0
O=C(O)C[C@@H]1C(=O)OC[C@H]1c1ccc(Cl)cc1   1.1